**Conformers (calculated, isolated molecules, atoms numbered as in the SMILES, hydrogens last, ±0.4 kJ/mol)**

CC[C@@]12C[C@@H](C)[C@H]1[C@H]([Si](C)(C)C)[C@H]2Cl:

| conformer | shape | energy above the lowest (kJ/mol) |
| --- | --- | --- |
| 1 | C1-C2-C3-C4 77°; C7-C8-Si9-C10 -167° | 0.0 |
| 2 | C1-C2-C3-C4 77°; C7-C8-Si9-C10 -176° | 0.2 |
| 3 | C1-C2-C3-C4 -138°; C7-C8-Si9-C10 -43° | 9.5 |

N#CCC(=O)CCC(=O)c1ccc([N+](=O)[O-])cc1:

| conformer | shape | energy above the lowest (kJ/mol) |
| --- | --- | --- |
| 1 | C2-C3-C4-O5 -139°; C3-C4-C6-C7 145°; C4-C6-C7-C8 -64°; C6-C7-C8-O9 1°; C7-C8-C10-C11 -2° | 0.0 |
| 2 | C2-C3-C4-O5 -7°; C3-C4-C6-C7 142°; C4-C6-C7-C8 -64°; C6-C7-C8-O9 0°; C7-C8-C10-C11 178° | 5.2 |
| 3 | C2-C3-C4-O5 -10°; C3-C4-C6-C7 144°; C4-C6-C7-C8 -65°; C6-C7-C8-O9 1°; C7-C8-C10-C11 177° | 5.2 |

COC[C@@H](CCO)C(=O)O:

| conformer | shape | energy above the lowest (kJ/mol) |
| --- | --- | --- |
| 1 | C1-O2-C3-C4 -178°; O2-C3-C4-C5 -64°; C3-C4-C5-C6 176°; C4-C5-C6-O7 50°; C5-C6-O7-H21 -80°; hydrogen bond O7-H···O9 2.11 Å; hydrogen bond O10-H···O2 1.77 Å | 0.0 |
| 2 | C1-O2-C3-C4 -169°; O2-C3-C4-C5 -75°; C3-C4-C5-C6 60°; C4-C5-C6-O7 -74°; C5-C6-O7-H21 74°; hydrogen bond O7-H···O2 1.88 Å | 3.1 |
| 3 | C1-O2-C3-C4 174°; O2-C3-C4-C5 173°; C3-C4-C5-C6 174°; C4-C5-C6-O7 56°; C5-C6-O7-H21 -78° | 3.9 |
| 4 | C1-O2-C3-C4 -164°; O2-C3-C4-C5 -68°; C3-C4-C5-C6 65°; C4-C5-C6-O7 -79°; C5-C6-O7-H21 68°; hydrogen bond O7-H···O2 1.84 Å | 6.0 |
| 5 | C1-O2-C3-C4 178°; O2-C3-C4-C5 78°; C3-C4-C5-C6 -71°; C4-C5-C6-O7 74°; C5-C6-O7-H21 -66°; hydrogen bond O7-H···O2 1.84 Å | 6.3 |

COCC[C@@H](C)CN(C)C:

| conformer | shape | energy above the lowest (kJ/mol) |
| --- | --- | --- |
| 1 | C1-O2-C3-C4 179°; O2-C3-C4-C5 -58°; C3-C4-C5-C6 159°; C4-C5-C7-N8 57°; C5-C7-N8-C9 67° | 0.0 |
| 2 | C1-O2-C3-C4 180°; O2-C3-C4-C5 -64°; C3-C4-C5-C6 86°; C4-C5-C7-N8 58°; C5-C7-N8-C9 -171° | 3.2 |
| 3 | C1-O2-C3-C4 -72°; O2-C3-C4-C5 -60°; C3-C4-C5-C6 -49°; C4-C5-C7-N8 54°; C5-C7-N8-C9 68° | 4.2 |
| 4 | C1-O2-C3-C4 -179°; O2-C3-C4-C5 -78°; C3-C4-C5-C6 64°; C4-C5-C7-N8 55°; C5-C7-N8-C9 68° | 4.2 |
| 5 | C1-O2-C3-C4 -178°; O2-C3-C4-C5 81°; C3-C4-C5-C6 174°; C4-C5-C7-N8 -175°; C5-C7-N8-C9 171° | 5.6 |